# Vibrations (calculated, gas phase, harmonic)

## CC[C@@H]1NCO[C@H]2CC[C@@](C)(N)[C@@]12C(=O)Nc1nnc[nH]1, C13H22N6O2

Vibrational wavenumbers, cm⁻¹: 32, 59, 67, 72, 85, 119, 143, 156, 184, 194, 205, 217, 242, 255, 268, 297, 330, 333, 342, 348, 376, 381, 391, 440, 448, 469, 512, 542, 555, 612, 629, 633, 683, 700, 718, 725, 729, 772, 793, 805, 829, 837, 858, 889, 918, 927, 944, 957, 969, 970, 994, 1014, 1021, 1025, 1036, 1043, 1053, 1072, 1089, 1094, 1100, 1116, 1122, 1146, 1166, 1200, 1217, 1226, 1239, 1258, 1264, 1275, 1286, 1307, 1331, 1336, 1346, 1350, 1362, 1366, 1377, 1397, 1406, 1409, 1414, 1432, 1469, 1478, 1493, 1500, 1503, 1504, 1510, 1514, 1516, 1519, 1525, 1566, 1641, 1650, 1711, 3016, 3034, 3040, 3044, 3053, 3062, 3073, 3082, 3101, 3104, 3112, 3128, 3128, 3139, 3143, 3165, 3282, 3474, 3500, 3518, 3559, 3608
Zero-point energy: 970.8 kJ/mol
Entropy at 298.15 K (vibrations below 60 cm^-1 counted as 60): 585.3 J/(mol K)
Rotational constants (GHz): 0.477, 0.232, 0.227

## NC(=O)c1ccc([N+](=O)[O-])cc1[C@@H](c1ncno1)C(F)(F)F, C11H7F3N4O4

Vibrational wavenumbers, cm⁻¹: 21, 29, 41, 60, 65, 70, 86, 90, 102, 164, 201, 206, 242, 283, 294, 299, 318, 334, 348, 380, 422, 488, 508, 530, 540, 553, 565, 576, 630, 652, 655, 692, 730, 750, 762, 788, 803, 842, 871, 876, 893, 924, 929, 966, 968, 980, 998, 1039, 1087, 1107, 1148, 1153, 1159, 1188, 1212, 1220, 1236, 1278, 1293, 1303, 1315, 1363, 1382, 1393, 1433, 1442, 1517, 1528, 1591, 1626, 1627, 1643, 1658, 1757, 3114, 3200, 3224, 3238, 3277, 3594, 3729
Zero-point energy: 500.0 kJ/mol
Entropy at 298.15 K (vibrations below 60 cm^-1 counted as 60): 593.5 J/(mol K)
Rotational constants (GHz): 0.328, 0.260, 0.185

## COc1ccc(-c2cc(CF)[nH]n2)cc1, C11H11FN2O

Vibrational wavenumbers, cm⁻¹: 9, 25, 55, 93, 103, 137, 212, 224, 266, 293, 308, 375, 418, 419, 474, 505, 519, 540, 612, 644, 676, 704, 741, 764, 814, 818, 829, 849, 960, 966, 978, 998, 1027, 1030, 1058, 1076, 1090, 1129, 1183, 1189, 1196, 1213, 1234, 1259, 1289, 1314, 1334, 1340, 1396, 1419, 1466, 1475, 1488, 1500, 1507, 1516, 1518, 1575, 1618, 1635, 1667, 3022, 3068, 3090, 3131, 3157, 3186, 3202, 3208, 3221, 3265, 3677
Zero-point energy: 540.1 kJ/mol
Entropy at 298.15 K (vibrations below 60 cm^-1 counted as 60): 482.1 J/(mol K)
Rotational constants (GHz): 2.620, 0.217, 0.204

## C=C[C@@H](N)OC/C=C\P(C)C, C8H16NOP

Vibrational wavenumbers, cm⁻¹: 14, 20, 32, 112, 119, 140, 187, 200, 210, 215, 237, 269, 286, 329, 352, 387, 455, 478, 556, 614, 688, 700, 724, 733, 745, 831, 853, 876, 891, 925, 959, 968, 981, 997, 1021, 1024, 1074, 1096, 1134, 1160, 1227, 1245, 1280, 1312, 1314, 1328, 1358, 1385, 1419, 1429, 1454, 1466, 1468, 1477, 1482, 1523, 1665, 1671, 1695, 2973, 2988, 3024, 3026, 3070, 3099, 3112, 3112, 3129, 3129, 3150, 3153, 3175, 3247, 3509, 3600
Zero-point energy: 605.8 kJ/mol
Entropy at 298.15 K (vibrations below 60 cm^-1 counted as 60): 493.6 J/(mol K)
Rotational constants (GHz): 1.873, 0.395, 0.364